Conformers, computed (isolated molecules, atoms numbered as in the SMILES, hydrogens last, machine-learned potential, ±0.1 kcal/mol):

**CO[C@H]1CNCC[C@@]1(OC)C(=O)c1cccnn1**

{"conformer": "1", "shape": "C1-O2-C3-C4 84°; C7-C8-O9-C10 52°; C7-C8-C11-O12 -15°; C8-C11-C13-C14 -173°; O2 on C3 axial; O9 on C8 axial; C11 on C8 equatorial", "relative_energy_kcal_per_mol": 0.00}
{"conformer": "2", "shape": "C1-O2-C3-C4 83°; C7-C8-O9-C10 171°; C7-C8-C11-O12 -40°; C8-C11-C13-C14 -150°; O2 on C3 axial; O9 on C8 axial; C11 on C8 equatorial", "relative_energy_kcal_per_mol": 1.13}
{"conformer": "3", "shape": "C1-O2-C3-C4 69°; C7-C8-O9-C10 54°; C7-C8-C11-O12 -12°; C8-C11-C13-C14 -175°; O2 on C3 axial; O9 on C8 axial; C11 on C8 equatorial", "relative_energy_kcal_per_mol": 1.38}
{"conformer": "4", "shape": "C1-O2-C3-C4 90°; C7-C8-O9-C10 62°; C7-C8-C11-O12 174°; C8-C11-C13-C14 136°; O2 on C3 axial; O9 on C8 axial; C11 on C8 equatorial", "relative_energy_kcal_per_mol": 1.56}
{"conformer": "5", "shape": "C1-O2-C3-C4 98°; C7-C8-O9-C10 -173°; C7-C8-C11-O12 143°; C8-C11-C13-C14 162°; O2 on C3 axial; O9 on C8 axial; C11 on C8 equatorial", "relative_energy_kcal_per_mol": 2.43}

**C=C(C)CC(=O)/C=C(/O)c1ccc(OC)cc1**

{"conformer": "1", "shape": "C1-C2-C4-C5 -118°; C2-C4-C5-O6 -117°; C4-C5-C7-C8 -170°; C7-C8-O9-H26 170°; C7-C8-C10-C11 -51°", "relative_energy_kcal_per_mol": 0.00}
{"conformer": "2", "shape": "C1-C2-C4-C5 -111°; C2-C4-C5-O6 -99°; C4-C5-C7-C8 174°; C7-C8-O9-H26 -170°; C7-C8-C10-C11 -133°", "relative_energy_kcal_per_mol": 0.10}
{"conformer": "3", "shape": "C1-C2-C4-C5 -113°; C2-C4-C5-O6 -103°; C4-C5-C7-C8 -179°; C7-C8-O9-H26 -169°; C7-C8-C10-C11 -134°", "relative_energy_kcal_per_mol": 0.20}
{"conformer": "4", "shape": "C1-C2-C4-C5 8°; C2-C4-C5-O6 -96°; C4-C5-C7-C8 5°; C7-C8-O9-H26 -179°; C7-C8-C10-C11 -95°", "relative_energy_kcal_per_mol": 1.13}
{"conformer": "5", "shape": "C1-C2-C4-C5 13°; C2-C4-C5-O6 -106°; C4-C5-C7-C8 6°; C7-C8-O9-H26 -173°; C7-C8-C10-C11 -111°", "relative_energy_kcal_per_mol": 1.15}

**C=C(C)CC(=O)/C=C(\O)c1ccc(OC)cc1**

{"conformer": "1", "shape": "C1-C2-C4-C5 -118°; C2-C4-C5-O6 -127°; C4-C5-C7-C8 179°; C7-C8-O9-H26 0°; C7-C8-C10-C11 172°; hydrogen bond O9-H···O6 1.61 Å", "relative_energy_kcal_per_mol": 0.00}
{"conformer": "2", "shape": "C1-C2-C4-C5 -117°; C2-C4-C5-O6 -111°; C4-C5-C7-C8 -180°; C7-C8-O9-H26 0°; C7-C8-C10-C11 13°; hydrogen bond O9-H···O6 1.62 Å", "relative_energy_kcal_per_mol": 0.12}
{"conformer": "3", "shape": "C1-C2-C4-C5 -118°; C2-C4-C5-O6 -125°; C4-C5-C7-C8 180°; C7-C8-O9-H26 0°; C7-C8-C10-C11 8°; hydrogen bond O9-H···O6 1.61 Å", "relative_energy_kcal_per_mol": 0.23}
{"conformer": "4", "shape": "C1-C2-C4-C5 -119°; C2-C4-C5-O6 -111°; C4-C5-C7-C8 -179°; C7-C8-O9-H26 0°; C7-C8-C10-C11 -166°; hydrogen bond O9-H···O6 1.62 Å", "relative_energy_kcal_per_mol": 0.31}

**CC(=O)NCc1ccccc1NCc1conn1**

{"conformer": "1", "shape": "C1-C2-N4-C5 179°; C2-N4-C5-C6 108°; N4-C5-C6-C7 106°; C10-C11-N12-C13 -31°; C11-N12-C13-C14 -57°; hydrogen bond N12-H···O3 1.93 Å", "relative_energy_kcal_per_mol": 0.00}
{"conformer": "2", "shape": "C1-C2-N4-C5 179°; C2-N4-C5-C6 -101°; N4-C5-C6-C7 -94°; C10-C11-N12-C13 10°; C11-N12-C13-C14 177°; hydrogen bond N12-H···O3 1.95 Å", "relative_energy_kcal_per_mol": 0.09}
{"conformer": "3", "shape": "C1-C2-N4-C5 -179°; C2-N4-C5-C6 -101°; N4-C5-C6-C7 -97°; C10-C11-N12-C13 13°; C11-N12-C13-C14 -82°; hydrogen bond N12-H···O3 1.89 Å", "relative_energy_kcal_per_mol": 0.49}
{"conformer": "4", "shape": "C1-C2-N4-C5 178°; C2-N4-C5-C6 -108°; N4-C5-C6-C7 -108°; C10-C11-N12-C13 -23°; C11-N12-C13-C14 -62°; hydrogen bond N12-H···O3 1.97 Å", "relative_energy_kcal_per_mol": 2.27}
{"conformer": "5", "shape": "C1-C2-N4-C5 -179°; C2-N4-C5-C6 -111°; N4-C5-C6-C7 -112°; C10-C11-N12-C13 -48°; C11-N12-C13-C14 -75°; hydrogen bond N12-H···O3 2.01 Å", "relative_energy_kcal_per_mol": 2.97}

**O=Cc1ccon1**

{"conformer": "1", "shape": "O1-C2-C3-C4 0°", "relative_energy_kcal_per_mol": 0.00}
{"conformer": "2", "shape": "O1-C2-C3-C4 -180°", "relative_energy_kcal_per_mol": 4.54}

**CN(C)[C@H]1C[C@H](c2ccccc2)C(=O)O1**

{"conformer": "1", "shape": "C1-N2-C4-C5 -56°; C5-C6-C7-C8 -73°", "relative_energy_kcal_per_mol": 0.00}
{"conformer": "2", "shape": "C1-N2-C4-C5 170°; C5-C6-C7-C8 -108°", "relative_energy_kcal_per_mol": 0.54}
{"conformer": "3", "shape": "C1-N2-C4-C5 -62°; C5-C6-C7-C8 179°", "relative_energy_kcal_per_mol": 0.76}
{"conformer": "4", "shape": "C1-N2-C4-C5 -169°; C5-C6-C7-C8 103°", "relative_energy_kcal_per_mol": 1.66}
{"conformer": "5", "shape": "C1-N2-C4-C5 -177°; C5-C6-C7-C8 -103°", "relative_energy_kcal_per_mol": 2.70}